Conformers (computed, isolated molecules, atoms numbered as in the SMILES, hydrogens last, ±0.1 kcal/mol)

C=CC[C@@H](C#N)COC

| conformer | shape | relative energy (kcal/mol) |
| --- | --- | --- |
| 1 | C1-C2-C3-C4 -116°; C2-C3-C4-C5 -61°; C3-C4-C7-O8 61°; C4-C7-O8-C9 -177° | 0.00 |
| 2 | C1-C2-C3-C4 117°; C2-C3-C4-C5 61°; C3-C4-C7-O8 63°; C4-C7-O8-C9 180° | 0.43 |
| 3 | C1-C2-C3-C4 -114°; C2-C3-C4-C5 66°; C3-C4-C7-O8 65°; C4-C7-O8-C9 -180° | 0.70 |
| 4 | C1-C2-C3-C4 114°; C2-C3-C4-C5 174°; C3-C4-C7-O8 -56°; C4-C7-O8-C9 -178° | 0.87 |
| 5 | C1-C2-C3-C4 106°; C2-C3-C4-C5 -67°; C3-C4-C7-O8 56°; C4-C7-O8-C9 179° | 0.88 |

CSCP

| conformer | shape | relative energy (kcal/mol) |
| --- | --- | --- |
| 1 | C1-S2-C3-P4 -180°; S2-C3-P4-H10 47° | 0.00 |
| 2 | C1-S2-C3-P4 -73°; S2-C3-P4-H10 -172° | 0.68 |
| 3 | C1-S2-C3-P4 68°; S2-C3-P4-H10 -53° | 0.74 |
| 4 | C1-S2-C3-P4 75°; S2-C3-P4-H10 -166° | 1.21 |
| 5 | C1-S2-C3-P4 177°; S2-C3-P4-H10 168° | 1.66 |

11
CSCP conformer 1, 0.00 kcal/mol
C 0.9167 1.7348 0.0447
S 0.9697 -0.0398 -0.2626
C -0.7358 -0.4608 0.1172
P -1.0947 -2.2616 -0.0847
H 0.6556 1.9410 1.0806
H 0.2082 2.2223 -0.6217
H 1.9131 2.1233 -0.1531
H -1.4150 0.0874 -0.5375
H -0.9705 -0.1917 1.1482
H 0.0348 -2.7383 0.6170
H -0.4821 -2.4165 -1.3481

11
CSCP conformer 2, 0.68 kcal/mol
C 0.8103 0.0024 -1.6866
S 1.4372 -0.2296 -0.0153
C -0.1189 -0.5712 0.8339
P -1.1372 0.9729 0.9909
H 0.4054 -0.9292 -2.0772
H 0.0497 0.7796 -1.7086
H 1.6518 0.3117 -2.3012
H 0.1416 -0.9929 1.8014
H -0.6788 -1.3215 0.2750
H -2.1496 0.4424 1.8262
H -0.4115 1.5355 2.0615

11
CSCP conformer 3, 0.74 kcal/mol
C 0.9936 -0.4702 -1.2194
S 0.5850 -1.2577 0.3439
C -0.0477 0.1569 1.2661
P -1.6479 0.9360 0.7527
H 1.4985 -1.2212 -1.8220
H 0.1028 -0.1362 -1.7456
H 1.6699 0.3681 -1.0612
H 0.7121 0.9395 1.3064
H -0.1824 -0.2007 2.2871
H -1.3351 1.1485 -0.6073
H -2.3487 -0.2630 0.4994

11
CSCP conformer 4, 1.21 kcal/mol
C -1.1997 0.5030 -1.1393
S -1.4718 -0.1253 0.5258
C 0.1675 -0.7860 0.8841
P 1.4007 0.5526 1.2492
H -0.5299 1.3588 -1.1467
H -0.8077 -0.2837 -1.7813
H -2.1719 0.8130 -1.5148
H 0.4786 -1.4503 0.0796
H 0.0490 -1.3819 1.7888
H 2.5640 -0.2453 1.1242
H 1.5210 1.0452 -0.0694

COc1ccc(/C=C/OCN)cc1

| conformer | shape | relative energy (kcal/mol) |
| --- | --- | --- |
| 1 | C1-O2-C3-C4 1°; C5-C6-C7-C8 -27°; C7-C8-O9-C10 -2°; C8-O9-C10-N11 -178°; O9-C10-N11-H23 -61° | 0.00 |
| 2 | C1-O2-C3-C4 -1°; C5-C6-C7-C8 27°; C7-C8-O9-C10 4°; C8-O9-C10-N11 73°; O9-C10-N11-H23 -61° | 0.35 |
| 3 | C1-O2-C3-C4 179°; C5-C6-C7-C8 20°; C7-C8-O9-C10 -153°; C8-O9-C10-N11 72°; O9-C10-N11-H23 -64° | 0.78 |
| 4 | C1-O2-C3-C4 0°; C5-C6-C7-C8 27°; C7-C8-O9-C10 -151°; C8-O9-C10-N11 74°; O9-C10-N11-H23 -63° | 0.90 |

COc1ccc(/C=C\OCN)cc1

| conformer | shape | relative energy (kcal/mol) |
| --- | --- | --- |
| 1 | C1-O2-C3-C4 0°; C5-C6-C7-C8 -5°; C7-C8-O9-C10 -162°; C8-O9-C10-N11 75°; O9-C10-N11-H23 57° | 0.00 |
| 2 | C1-O2-C3-C4 0°; C5-C6-C7-C8 -174°; C7-C8-O9-C10 162°; C8-O9-C10-N11 -75°; O9-C10-N11-H23 64° | 0.02 |
| 3 | C1-O2-C3-C4 -179°; C5-C6-C7-C8 -176°; C7-C8-O9-C10 168°; C8-O9-C10-N11 -74°; O9-C10-N11-H23 -57° | 0.04 |
| 4 | C1-O2-C3-C4 179°; C5-C6-C7-C8 -1°; C7-C8-O9-C10 -176°; C8-O9-C10-N11 -177°; O9-C10-N11-H23 -61° | 0.48 |

C[C@@H](CCO)OC(=O)CO

| conformer | shape | relative energy (kcal/mol) |
| --- | --- | --- |
| 1 | C1-C2-C3-C4 -179°; C2-C3-C4-O5 61°; C3-C4-O5-H19 -80°; C1-C2-O6-C7 142°; C2-O6-C7-O8 2°; hydrogen bond O5-H···O8 2.02 Å; hydrogen bond O10-H···O8 2.08 Å | 0.00 |
| 2 | C1-C2-C3-C4 -178°; C2-C3-C4-O5 -75°; C3-C4-O5-H19 173°; C1-C2-O6-C7 146°; C2-O6-C7-O8 -8°; hydrogen bond O10-H···O8 2.07 Å | 2.79 |
| 3 | C1-C2-C3-C4 -62°; C2-C3-C4-O5 -55°; C3-C4-O5-H19 -66°; C1-C2-O6-C7 81°; C2-O6-C7-O8 0°; hydrogen bond O10-H···O8 2.07 Å | 3.57 |
| 4 | C1-C2-C3-C4 60°; C2-C3-C4-O5 -76°; C3-C4-O5-H19 -178°; C1-C2-O6-C7 155°; C2-O6-C7-O8 0°; hydrogen bond O10-H···O8 2.07 Å | 3.94 |
| 5 | C1-C2-C3-C4 -76°; C2-C3-C4-O5 70°; C3-C4-O5-H19 178°; C1-C2-O6-C7 83°; C2-O6-C7-O8 2°; hydrogen bond O10-H···O8 2.07 Å | 3.99 |

C=CO[C@@H](/C=C/N(C)C)CF

| conformer | shape | relative energy (kcal/mol) |
| --- | --- | --- |
| 1 | C1-C2-O3-C4 -7°; C2-O3-C4-C5 81°; O3-C4-C5-C6 15°; C5-C6-N7-C8 8°; O3-C4-C10-F11 69° | 0.00 |
| 2 | C1-C2-O3-C4 -1°; C2-O3-C4-C5 80°; O3-C4-C5-C6 -125°; C5-C6-N7-C8 9°; O3-C4-C10-F11 65° | 0.11 |
| 3 | C1-C2-O3-C4 180°; C2-O3-C4-C5 70°; O3-C4-C5-C6 -123°; C5-C6-N7-C8 -9°; O3-C4-C10-F11 65° | 0.68 |
| 4 | C1-C2-O3-C4 172°; C2-O3-C4-C5 70°; O3-C4-C5-C6 -118°; C5-C6-N7-C8 9°; O3-C4-C10-F11 65° | 0.84 |
| 5 | C1-C2-O3-C4 -9°; C2-O3-C4-C5 84°; O3-C4-C5-C6 1°; C5-C6-N7-C8 -147°; O3-C4-C10-F11 178° | 1.04 |